Calculated torsional energies of C#CCc1c[nH]c(=O)nc1N (isolated molecules, the rest relaxed at each angle, atoms numbered as in the SMILES, hydrogens last, from a machine-learned potential, ±0.4 kJ/mol)

C2-C3-C4-C5 angle (degrees)	torsional energy (kJ/mol)
0	3
30	8
60	15
90	6
120	0
150	8
180	20
210	8
240	0
270	6
300	15
330	8